# Effects of one substituent, calculated (isolated molecules, 298.15 K, ±2 kJ/mol)

## Bond dissociation enthalpy

substituent,molecule,product,bond dissociation enthalpy (kJ/mol)
dimethylphosphino,CCCC#CP(C)C,CC[CH]C#CP(C)C + [H],364.8
benzyl,CCCC#CCc1ccccc1,CC[CH]C#CCc1ccccc1 + [H],368.4
cyclopropyl,CCCC#CC1CC1,CC[CH]C#CC1CC1 + [H],368.4
methoxymethyl,CCCC#CCOC,CC[CH]C#CCOC + [H],371.3
aminomethyl,CCCC#CCN,CC[CH]C#CCN + [H],372.2
bromo,CCCC#CBr,CC[CH]C#CBr + [H],372.2
chloromethyl,CCCC#CCCl,CC[CH]C#CCCl + [H],372.3
cyanomethyl,CCCC#CCC#N,CC[CH]C#CCC#N + [H],375.2

## Deprotonation enthalpy

substituent,molecule,product,deprotonation enthalpy (kJ/mol)
nitro,CC(CCC1CC1)[N+](=O)[O-],C[C-](CCC1CC1)[N+](=O)[O-],1487.6
azidocarbonyl,CC(CCC1CC1)C(=O)N=[N+]=[N-],C[C-](CCC1CC1)C(=O)N=[N+]=[N-],1491.7
acetyl,CC(=O)C(C)CCC1CC1,CC(=O)[C-](C)CCC1CC1,1539.5
carboxy,CC(CCC1CC1)C(=O)O,C[C-](CCC1CC1)C(=O)O,1541.0
methylsulfonyl,CC(CCC1CC1)S(C)(=O)=O,C[C-](CCC1CC1)S(C)(=O)=O,1543.4
methoxycarbonyl,COC(=O)C(C)CCC1CC1,COC(=O)[C-](C)CCC1CC1,1555.7
cyano,CC(C#N)CCC1CC1,C[C-](C#N)CCC1CC1,1571.9
carbamoyl,CC(CCC1CC1)C(N)=O,C[C-](CCC1CC1)C(N)=O,1572.3

substituent,molecule,product,deprotonation enthalpy (kJ/mol)
methylthio,CSCC(CO)CO,CSCC(C[O-])CO,1478.0
chloromethyl,OCC(CO)CCCl,[O-]CC(CO)CCCl,1481.1
phenyl,OCC(CO)Cc1ccccc1,[O-]CC(CO)Cc1ccccc1,1487.1
ethynyl,C#CCC(CO)CO,C#CCC(C[O-])CO,1489.2
4-methoxyphenyl,COc1ccc(CC(CO)CO)cc1,COc1ccc(CC(C[O-])CO)cc1,1489.4
benzyl,OCC(CO)CCc1ccccc1,[O-]CC(CO)CCc1ccccc1,1497.4
cyclobutyl,OCC(CO)CC1CCC1,[O-]CC(CO)CC1CCC1,1499.5
methoxy,COCC(CO)CO,COCC(C[O-])CO,1505.6